**Calculated deprotonation enthalpies (gas phase, 298.15 K, machine-learned potential, ±0.02 eV)**

CS(=O)(=O)c1cnc(Br)cn1:

ion formed: atom | deprotonation enthalpy (eV)
- [CH2-]S(=O)(=O)c1cnc(Br)cn1: C | 15.322

CC(=O)Nc1ncccc1B(O)O:

- CC(=O)Nc1ncccc1B([O-])O: O | 14.679

O=C(O)c1ccc2ccc(Br)cc2n1:

- O=C([O-])c1ccc2ccc(Br)cc2n1: O | 14.711

COC(=O)CC(=O)C=CCC(C)(C)C:

- COC(=O)[CH-]C(=O)C=CCC(C)(C)C: C | 14.816

CSCC=CC(=O)CCO:

- CSCC=CC(=O)[CH-]CO: C | 15.137
- CSCC=CC(=O)CC[O-]: O | 15.773

CC(C)(C)COCC=O:

- CC(C)(C)CO[CH-]C=O: C | 15.625